Effects of one substituent (calculated, gas phase, 298.15 K, ±2 kJ/mol):

Addition of hydrogen cyanide to the carbonyl group with C#N:

| substituent | molecule | product | reaction enthalpy (kJ/mol) |
| --- | --- | --- | --- |
| bromo | O=C1CC1Br | N#CC1(O)CC1Br | -111 |
| methylsulfonyl | CS(=O)(=O)C1CC1=O | CS(=O)(=O)C1CC1(O)C#N | -111 |
| amino | NC1CC1=O | N#CC1(O)CC1N | -123 |
| isopropyl | CC(C)C1CC1=O | CC(C)C1CC1(O)C#N | -114 |
| fluoro | O=C1CC1F | N#CC1(O)CC1F | -120 |
| hydroxy | O=C1CC1O | N#CC1(O)CC1O | -120 |
| acetoxy | CC(=O)OC1CC1=O | CC(=O)OC1CC1(O)C#N | -128 |
| dimethylphosphino | CP(C)C1CC1=O | CP(C)C1CC1(O)C#N | -103 |

Bond dissociation enthalpy:

| substituent | molecule | product | bond dissociation enthalpy (kJ/mol) |
| --- | --- | --- | --- |
| methylsulfinyl | CC(=O)OCO[SiH2]S(C)=O | CC(=O)OC[O] + CS(=O)[SiH2] | 477 |
| cyclobutyl | CC(=O)OCO[SiH2]C1CCC1 | CC(=O)OC[O] + [SiH2]C1CCC1 | 481 |
| chloromethyl | CC(=O)OCO[SiH2]CCl | CC(=O)OC[O] + [SiH2]CCl | 485 |
| H | CC(=O)OCO[SiH3] | CC(=O)OC[O] + [SiH3] | 469 |
| 4-methylphenyl | CC(=O)OCO[SiH2]c1ccc(C)cc1 | CC(=O)OC[O] + Cc1ccc([SiH2])cc1 | 480 |
| 2-hydroxyethyl | CC(=O)OCO[SiH2]CCO | CC(=O)OC[O] + OCC[SiH2] | 489 |

Hydration of the carbonyl group with O:

| substituent | molecule | product | reaction enthalpy (kJ/mol) |
| --- | --- | --- | --- |
| 2-furyl | C=CC(=O)Cc1ccco1 | C=CC(O)(O)Cc1ccco1 | -23 |
| propynyl | C=CC(=O)CC#CC | C=CC(O)(O)CC#CC | -23 |
| methyl | C=CC(=O)CC | C=CC(O)(O)CC | -14 |
| 2-hydroxyethyl | C=CC(=O)CCCO | C=CC(O)(O)CCCO | -22 |
| methoxy | C=CC(=O)COC | C=CC(O)(O)COC | -27 |
| methylsulfonyl | C=CC(=O)CS(C)(=O)=O | C=CC(O)(O)CS(C)(=O)=O | -32 |
| methoxycarbonyl | C=CC(=O)CC(=O)OC | C=CC(O)(O)CC(=O)OC | -32 |
| amino | C=CC(=O)CN | C=CC(O)(O)CN | -30 |